# Enthalpies of isomers (computed, gas phase, 298.15 K, from a machine-learned potential, ±0.011 eV)

## C15H18O

isomer: ΔH relative to the lowest isomer listed (eV)
C=C[C@@H](C[C@H](C=C)c1ccccc1)C(C)=O: 0.000
C=C[C@H](C[C@H](C=C)C(C)=O)c1ccccc1: 0.009

## C9H12O3

CC(=O)[C@@H]1C[C@@H](C2CC2)OC1=O: 0.000
CC(=O)[C@@H]1C[C@H](C2CC2)OC1=O: 0.028

## C3H7BrSi

C=CC[SiH2]Br: 0.000
C/C([SiH3])=C\Br: 1.393
[SiH3]C/C=C\Br: 1.443
[SiH3]/C=C/CBr: 1.459

## C15H18N2O2S

C[C@@H]([C@@H]1CSCO1)[C@@H]1Cc2c(ccc3n[nH]cc23)CO1: 0.000
C[C@H]([C@@H]1CSCO1)[C@H]1Cc2c(ccc3n[nH]cc23)CO1: 0.016
C[C@@H]([C@@H]1CSCO1)[C@H]1Cc2c(ccc3n[nH]cc23)CO1: 0.017
C[C@@H]([C@H]1CSCO1)[C@H]1Cc2c(ccc3n[nH]cc23)CO1: 0.032